## Bond strengths (calculated, gas phase, 298.15 K, from a machine-learned potential, ±2 kJ/mol)

### CSC=C(C1CC1)S(C)(=O)=O

bond,radicals formed,bond dissociation enthalpy (kJ/mol)
C-S,[CH3] + CS(=O)(=O)C(=C[S])C1CC1,298.9
C-S,C[S] + [CH]=C(C1CC1)S(C)(=O)=O,368.9
C-C,CSC=[C]S(C)(=O)=O + [CH]1CC1,478.4
C-S,CSC=[C]C1CC1 + C[S](=O)=O,335.9
C-S,CSC=C(C1CC1)[S](=O)=O + [CH3],300.7
C-H,[CH2]SC=C(C1CC1)S(C)(=O)=O + [H],396.9
C-H,CS[C]=C(C1CC1)S(C)(=O)=O + [H],436.7
C-H,CSC=C([C]1CC1)S(C)(=O)=O + [H],391.3
C-H,CSC=C(C1[CH]C1)S(C)(=O)=O + [H],456.6
C-H,[CH2]S(=O)(=O)C(=CSC)C1CC1 + [H],435.8

### CS(=O)(=O)c1nnc[nH]1

bond,radicals formed,bond dissociation enthalpy (kJ/mol)
C-S,[CH3] + O=[S](=O)c1nnc[nH]1,313.0
C-S,C[S](=O)=O + [c]1nnc[nH]1,351.2
C-H,[CH2]S(=O)(=O)c1nnc[nH]1 + [H],440.0
C-H,CS(=O)(=O)c1nn[c][nH]1 + [H],500.9
N-H,CS(=O)(=O)C1=NN=C[N]1 + [H],450.0

### COc1ccoc1C(C)C

bond,radicals formed,bond dissociation enthalpy (kJ/mol)
C-O,[CH3] + CC(C)c1occc1[O],232.2
C-O,C[O] + CC(C)c1[c]cco1,431.8
C-C,COc1[c]occ1 + C[CH]C,458.4
C-C,C[CH]c1occc1OC + [CH3],299.7
C-H,[CH2]Oc1ccoc1C(C)C + [H],405.3
C-H,COc1[c]coc1C(C)C + [H],500.3
C-H,COc1c[c]oc1C(C)C + [H],498.4
C-H,COc1ccoc1[C](C)C + [H],342.1
C-H,[CH2]C(C)c1occc1OC + [H],428.6